# Effects of one substituent (calculated, gas phase, 298.15 K, from a machine-learned potential, ±2 kJ/mol)

## Bond dissociation enthalpy

| substituent | molecule | product | bond dissociation enthalpy (kJ/mol) |
| --- | --- | --- | --- |
| cyclopropyl | c1cnc2cc(C3CC3)ccc2c1 | [c]1cc2cccnc2cc1C1CC1 + [H] | 470 |
| H | c1ccc2ncccc2c1 | [c]1ccc2ncccc2c1 + [H] | 473 |
| amino | Nc1ccc2cccnc2c1 | Nc1[c]cc2cccnc2c1 + [H] | 474 |
| acetamido | CC(=O)Nc1ccc2cccnc2c1 | CC(=O)Nc1[c]cc2cccnc2c1 + [H] | 474 |
| carboxy | O=C(O)c1ccc2cccnc2c1 | O=C(O)c1[c]cc2cccnc2c1 + [H] | 480 |

| substituent | molecule | product | bond dissociation enthalpy (kJ/mol) |
| --- | --- | --- | --- |
| aminomethyl | CC(=O)CNc1cccc(CN)c1 | CC(=O)[CH]Nc1cccc(CN)c1 + [H] | 316 |
| methoxy | COc1cccc(NCC(C)=O)c1 | COc1cccc(N[CH]C(C)=O)c1 + [H] | 317 |
| methylthio | CSc1cccc(NCC(C)=O)c1 | CSc1cccc(N[CH]C(C)=O)c1 + [H] | 318 |
| trifluoromethyl | CC(=O)CNc1cccc(C(F)(F)F)c1 | CC(=O)[CH]Nc1cccc(C(F)(F)F)c1 + [H] | 322 |
| nitro | CC(=O)CNc1cccc([N+](=O)[O-])c1 | CC(=O)[CH]Nc1cccc([N+](=O)[O-])c1 + [H] | 325 |

## Esterification with methanol with CO

| substituent | molecule | product | reaction enthalpy (kJ/mol) |
| --- | --- | --- | --- |
| cyclopropyl | COC(=O)CC(C(=O)O)C1CC1 | COC(=O)CC(C(=O)OC)C1CC1 + O | -26 |
| tert-butyl | COC(=O)CC(C(=O)O)C(C)(C)C | COC(=O)CC(C(=O)OC)C(C)(C)C + O | -23 |
| methyl | COC(=O)CC(C)C(=O)O | COC(=O)CC(C)C(=O)OC + O | -21 |
| H | COC(=O)CCC(=O)O | COC(=O)CCC(=O)OC + O | -21 |
| acetyl | COC(=O)CC(C(C)=O)C(=O)O | COC(=O)CC(C(C)=O)C(=O)OC + O | -18 |